Calculated geometry and vibrations of C#C[C@@H]1CC[C@@H](S)[C@@H](O)C1, C8H12OS (isolated molecules, Å, at the energy minimum):

Harmonic vibrations (cm^-1): 74, 124, 154, 192, 224, 237, 278, 298, 310, 378, 457, 465, 497, 526, 565, 646, 649, 672, 752, 820, 863, 869, 901, 945, 967, 1022, 1040, 1067, 1093, 1118, 1134, 1201, 1232, 1241, 1252, 1299, 1321, 1331, 1344, 1364, 1379, 1405, 1409, 1431, 1481, 1493, 1500, 2170, 2694, 2991, 3030, 3044, 3045, 3056, 3061, 3093, 3099, 3107, 3462, 3758
Zero-point energy: 115.3 kcal/mol
Entropy at 298.15 K (vibrations below 60 cm^-1 counted as 60): 412.4 J/(mol K)
Rotational constants (GHz): 2.779, 0.638, 0.568

22
C8H12OS
C -2.4213 1.7236 2.4907
C -1.5229 1.3395 1.7837
C -0.4618 0.8493 0.9056
C -0.7842 1.1457 -0.5629
C 0.3156 0.6247 -1.4818
C 0.5298 -0.8697 -1.2666
S 1.8781 -1.4084 -2.3677
C 0.8486 -1.1854 0.1963
O 2.0633 -0.5854 0.6040
C -0.2452 -0.6543 1.1073
H -3.2026 2.0700 3.1203
H 0.4678 1.3606 1.1664
H -1.7368 0.6717 -0.8150
H -0.9140 2.2185 -0.7023
H 0.0582 0.8107 -2.5246
H 1.2489 1.1529 -1.2746
H -0.3747 -1.4102 -1.5510
H 1.7689 -2.7199 -2.1208
H 0.9111 -2.2740 0.3118
H 2.7262 -0.8168 -0.0568
H 0.0244 -0.8599 2.1425
H -1.1775 -1.1830 0.8957